Bond strengths, computed (gas phase, 298.15 K, some bonds left out, from a machine-learned potential, ±2 kJ/mol):

COC(=O)C(CCO)CCC(C)=O:

bond  radicals formed                   bond dissociation enthalpy (kJ/mol)
C-O   [CH3] + CC(=O)CCC(CCO)C([O])=O    355
C-O   C[O] + CC(=O)CCC([C]=O)CCO        412
C-C   CO[C]=O + CC(=O)CC[CH]CCO         373
C-C   COC(=O)[CH]CCC(C)=O + [CH2]CO     346
C-C   [CH2]C(CCC(C)=O)C(=O)OC + [CH2]O  359
C-O   [CH2]CC(CCC(C)=O)C(=O)OC + [OH]   392
C-C   COC(=O)[CH]CCO + [CH2]CC(C)=O     343
C-C   [CH2]C(CCO)C(=O)OC + [CH2]C(C)=O  352
C-C   [CH2]CC(CCO)C(=O)OC + C[C]=O      348
C-C   COC(=O)C(CCO)CC[C]=O + [CH3]      357
C-H   [CH2]OC(=O)C(CCO)CCC(C)=O + [H]   415
C-H   COC(=O)[C](CCO)CCC(C)=O + [H]     380
C-H   COC(=O)C([CH]CO)CCC(C)=O + [H]    408
C-H   COC(=O)C(C[CH]O)CCC(C)=O + [H]    380
O-H   COC(=O)C(CC[O])CCC(C)=O + [H]     439
C-H   COC(=O)C([CH]CC(C)=O)CCO + [H]    409
C-H   COC(=O)C(C[CH]C(C)=O)CCO + [H]    376
C-H   [CH2]C(=O)CCC(CCO)C(=O)OC + [H]   393

CC(=O)c1cc(N)ccc1[N+](=O)[O-]:

bond  radicals formed                          bond dissociation enthalpy (kJ/mol)
C-C   C[C]=O + Nc1c[c]c([N+](=O)[O-])cc1       397
C-N   CC(=O)c1c[c]ccc1[N+](=O)[O-] + [NH2]     449
C-H   [CH2]C(=O)c1cc(N)ccc1[N+](=O)[O-] + [H]  402
C-H   CC(=O)c1[c]c(N)ccc1[N+](=O)[O-] + [H]    478
N-H   CC(=O)c1cc([NH])ccc1[N+](=O)[O-] + [H]   396
C-H   CC(=O)c1cc(N)[c]cc1[N+](=O)[O-] + [H]    478
C-H   CC(=O)c1cc(N)c[c]c1[N+](=O)[O-] + [H]    482
C-N   CC(=O)c1[c]ccc(N)c1 + O=[N+][O-]         291

C=Cc1ccc(C(=O)OC)nn1:

bond  radicals formed                 bond dissociation enthalpy (kJ/mol)
C-C   [CH]=C + COC(=O)c1cc[c]nn1      478
C-C   C=Cc1cc[c]nn1 + CO[C]=O         424
C-O   C=Cc1ccc([C]=O)nn1 + C[O]       422
C-O   C=Cc1ccc(C([O])=O)nn1 + [CH3]   370
C-H   [CH]=Cc1ccc(C(=O)OC)nn1 + [H]   470
C-H   C=[C]c1ccc(C(=O)OC)nn1 + [H]    442
C-H   C=Cc1[c]cc(C(=O)OC)nn1 + [H]    463
C-H   C=Cc1c[c]c(C(=O)OC)nn1 + [H]    474
C-H   [CH2]OC(=O)c1ccc(C=C)nn1 + [H]  415

CC(=O)OCOC(=O)C(O)Br:

bond  radicals formed                 bond dissociation enthalpy (kJ/mol)
C-C   [CH3] + O=[C]OCOC(=O)C(O)Br     400
C-O   C[C]=O + [O]COC(=O)C(O)Br       404
C-O   CC([O])=O + [CH2]OC(=O)C(O)Br   376
C-O   CC(=O)OC[O] + O=[C]C(O)Br       411
C-C   CC(=O)OCO[C]=O + O[CH]Br        371
C-O   CC(=O)OCOC(=O)[CH]Br + [OH]     382
C-Br  CC(=O)OCOC(=O)[CH]O + [Br]      233
C-H   [CH2]C(=O)OCOC(=O)C(O)Br + [H]  412
C-H   CC(=O)O[CH]OC(=O)C(O)Br + [H]   424
C-H   CC(=O)OCOC(=O)[C](O)Br + [H]    382
O-H   CC(=O)OCOC(=O)C([O])Br + [H]    463

CS(=O)(=O)c1cc(Cl)ccn1:

bond  radicals formed                   bond dissociation enthalpy (kJ/mol)
C-S   [CH3] + O=[S](=O)c1cc(Cl)ccn1     307
C-S   C[S](=O)=O + Clc1c[c]ncc1         317
C-Cl  CS(=O)(=O)c1c[c]ccn1 + [Cl]       400
C-H   [CH2]S(=O)(=O)c1cc(Cl)ccn1 + [H]  439
C-H   CS(=O)(=O)c1[c]c(Cl)ccn1 + [H]    492
C-H   CS(=O)(=O)c1cc(Cl)[c]cn1 + [H]    484
C-H   CS(=O)(=O)c1cc(Cl)c[c]n1 + [H]    456

OCCc1cn[nH]c1:

bond  radicals formed           bond dissociation enthalpy (kJ/mol)
C-O   [OH] + [CH2]Cc1cn[nH]c1   400
C-C   [CH2]O + [CH2]c1cn[nH]c1  322
C-C   [CH2]CO + [c]1cn[nH]c1    465
O-H   [O]CCc1cn[nH]c1 + [H]     441
C-H   O[CH]Cc1cn[nH]c1 + [H]    398
C-H   OC[CH]c1cn[nH]c1 + [H]    380
C-H   OCCc1[c]n[nH]c1 + [H]     489
N-H   OCCC1=C[N]N=C1 + [H]      448
C-H   OCCc1[c][nH]nc1 + [H]     500

FC1C=CC=C1:

bond  radicals formed     bond dissociation enthalpy (kJ/mol)
C-F   [F] + [CH]1C=CC=C1  376
C-H   F[C]1C=CC=C1 + [H]  315
C-H   FC1[C]=CC=C1 + [H]  490
C-H   FC1C=[C]C=C1 + [H]  483

O=CCC(Cc1ccco1)c1cccs1:

bond  radicals formed                   bond dissociation enthalpy (kJ/mol)
C-C   [CH]=O + [CH2]C(Cc1ccco1)c1cccs1  349
C-C   [CH2]C=O + [CH](Cc1ccco1)c1cccs1  289
C-C   O=CC[CH]c1cccs1 + [CH2]c1ccco1    249
C-C   [CH2]C(CC=O)c1cccs1 + [c]1ccco1   473
C-C   O=CC[CH]Cc1ccco1 + [c]1cccs1      447
C-H   O=[C]CC(Cc1ccco1)c1cccs1 + [H]    375
C-H   O=C[CH]C(Cc1ccco1)c1cccs1 + [H]   384
C-H   O=CC[C](Cc1ccco1)c1cccs1 + [H]    351
C-H   O=CCC([CH]c1ccco1)c1cccs1 + [H]   367
C-H   O=CCC(Cc1[c]cco1)c1cccs1 + [H]    502
C-H   O=CCC(Cc1c[c]co1)c1cccs1 + [H]    501
C-H   O=CCC(Cc1cc[c]o1)c1cccs1 + [H]    501
C-H   O=CCC(Cc1ccco1)c1[c]ccs1 + [H]    481
C-H   O=CCC(Cc1ccco1)c1c[c]cs1 + [H]    482
C-H   O=CCC(Cc1ccco1)c1cc[c]s1 + [H]    492